# Deprotonation enthalpies, calculated (isolated molecules, 298.15 K, machine-learned potential, ±0.5 kcal/mol)

## CN(C)c1cc[nH]c1

{"ion_formed": "CN(C)c1cc[n-]c1", "atom": "N", "deprotonation_enthalpy_kcal_per_mol": 358.8}

## CN(C)c1cn[nH]c1

{"ion_formed": "CN(C)c1cn[n-]c1", "atom": "N", "deprotonation_enthalpy_kcal_per_mol": 355.1}